**Conformers (computed, gas phase, atoms numbered as in the SMILES, hydrogens last, from a machine-learned potential, ±0.4 kJ/mol)**

C#CCC(=O)[C@]12CCCO[C@H]1N[C@@H](/C=N/O)N2

conformer	shape	ΔE (kJ/mol)
1	C2-C3-C4-O5 -118°; C3-C4-C6-C7 -123°; N12-C13-C14-N15 -116°; C14-N15-O16-H31 180°; C4 on C6 equatorial; N17 on C6 axial; N12 on C11 equatorial	0.0
2	C2-C3-C4-O5 132°; C3-C4-C6-C7 91°; N12-C13-C14-N15 -115°; C14-N15-O16-H31 179°; C4 on C6 equatorial; N17 on C6 axial; N12 on C11 equatorial	0.1
3	C2-C3-C4-O5 -109°; C3-C4-C6-C7 -110°; N12-C13-C14-N15 -122°; C14-N15-O16-H31 -180°; C4 on C6 equatorial; N17 on C6 axial; N12 on C11 equatorial	2.0
4	C2-C3-C4-O5 -5°; C3-C4-C6-C7 -119°; N12-C13-C14-N15 -123°; C14-N15-O16-H31 -180°; C4 on C6 equatorial; N17 on C6 axial; N12 on C11 equatorial	2.2
5	C2-C3-C4-O5 -116°; C3-C4-C6-C7 -126°; N12-C13-C14-N15 -27°; C14-N15-O16-H31 -177°; C4 on C6 equatorial; N17 on C6 axial; N12 on C11 equatorial	9.3

C#CCC(=O)[C@]12CCCO[C@@H]1N[C@H](/C=N\O)N2

conformer	shape	ΔE (kJ/mol)
1	C2-C3-C4-O5 -11°; C3-C4-C6-C7 113°; N12-C13-C14-N15 176°; C14-N15-O16-H31 -180°; C4 on C6 axial; N17 on C6 equatorial; N12 on C11 equatorial	0.0
2	C2-C3-C4-O5 84°; C3-C4-C6-C7 119°; N12-C13-C14-N15 178°; C14-N15-O16-H31 -180°; C4 on C6 axial; N17 on C6 equatorial; N12 on C11 equatorial	1.2
3	C2-C3-C4-O5 -5°; C3-C4-C6-C7 108°; N12-C13-C14-N15 126°; C14-N15-O16-H31 180°; C4 on C6 axial; N17 on C6 equatorial; N12 on C11 equatorial	3.2
4	C2-C3-C4-O5 -90°; C3-C4-C6-C7 -56°; N12-C13-C14-N15 166°; C14-N15-O16-H31 -179°; C4 on C6 axial; N17 on C6 equatorial; N12 on C11 equatorial; hydrogen bond N12-H···O5 2.23 Å	6.7

FC(F)/C=C\CCl

conformer	shape	ΔE (kJ/mol)
1	F1-C2-C4-C5 -104°; C4-C5-C6-Cl7 -119°	0.0
2	F1-C2-C4-C5 -22°; C4-C5-C6-Cl7 -139°	6.5

N#CCNC(=S)Nc1ccccc1

conformer	shape	ΔE (kJ/mol)
1	C2-C3-N4-C5 -170°; C3-N4-C5-S6 4°; N4-C5-N7-C8 2°; C5-N7-C8-C9 -54°	0.0
2	C2-C3-N4-C5 -100°; C3-N4-C5-S6 -14°; N4-C5-N7-C8 -11°; C5-N7-C8-C9 129°	1.3
3	C2-C3-N4-C5 -82°; C3-N4-C5-S6 -10°; N4-C5-N7-C8 -2°; C5-N7-C8-C9 57°	1.9
4	C2-C3-N4-C5 176°; C3-N4-C5-S6 -6°; N4-C5-N7-C8 178°; C5-N7-C8-C9 50°	13.9
5	C2-C3-N4-C5 -82°; C3-N4-C5-S6 -9°; N4-C5-N7-C8 177°; C5-N7-C8-C9 -131°	15.0

CS[C@H]1[C@H]2CCN[C@H]2O[C@@H]1NC(C)=O

conformer	shape	ΔE (kJ/mol)
1	C1-S2-C3-C4 59°; O9-C10-N11-C12 101°; C10-N11-C12-C13 -177°	0.0
2	C1-S2-C3-C4 66°; O9-C10-N11-C12 -61°; C10-N11-C12-C13 170°	1.9
3	C1-S2-C3-C4 161°; O9-C10-N11-C12 83°; C10-N11-C12-C13 15°	3.7
4	C1-S2-C3-C4 178°; O9-C10-N11-C12 126°; C10-N11-C12-C13 -168°	5.8

CS[C@H]1[C@H]2CCN[C@@H]2O[C@H]1NC(C)=O

conformer	shape	ΔE (kJ/mol)
1	C1-S2-C3-C4 161°; O9-C10-N11-C12 -69°; C10-N11-C12-C13 -17°	0.0
2	C1-S2-C3-C4 148°; O9-C10-N11-C12 -164°; C10-N11-C12-C13 -177°	0.5
3	C1-S2-C3-C4 94°; O9-C10-N11-C12 -69°; C10-N11-C12-C13 -11°	6.1
4	C1-S2-C3-C4 161°; O9-C10-N11-C12 -70°; C10-N11-C12-C13 -15°	6.3
5	C1-S2-C3-C4 86°; O9-C10-N11-C12 -169°; C10-N11-C12-C13 -175°	6.4